Geometry, computed (gas phase, Å, at the energy minimum)

**C=CC[C@H](C=C)N/C=C/[N+](=O)[O-], C8H12N2O2**

Rotational constants (GHz): 1.455, 0.459, 0.369

24
C8H12N2O2
C -2.9409 0.5024 2.0640
C -1.6948 0.0310 2.0967
C -0.4846 0.8334 1.7356
C 0.2689 0.2521 0.5323
C 1.4504 1.1183 0.2006
C 2.7135 0.7615 0.4177
N -0.6538 0.1660 -0.5857
C -0.3932 -0.5604 -1.6978
C 0.7826 -1.1356 -2.0134
N 0.8849 -1.8606 -3.2443
O 1.9700 -2.3890 -3.4724
O -0.0843 -1.9270 -3.9960
H -3.1438 1.5292 1.7864
H -3.7851 -0.1166 2.3301
H -1.5244 -1.0015 2.3837
H 0.2154 0.8656 2.5711
H -0.7729 1.8626 1.5092
H 0.6267 -0.7541 0.7860
H 1.2136 2.0941 -0.2092
H 2.9598 -0.2163 0.8126
H 3.5332 1.4304 0.2029
H -1.6261 0.2968 -0.3631
H -1.2129 -0.6731 -2.3938
H 1.6979 -1.1091 -1.4535

**CC(C)/C=C/CC(F)(F)F, C7H11F3**

Rotational constants (GHz): 3.060, 0.509, 0.486

21
C7H11F3
C -1.9079 1.6044 1.1339
C -1.4950 0.5084 0.1535
C -2.0472 0.8011 -1.2400
C -0.0030 0.3868 0.1029
C 0.6886 -0.6914 0.4668
C 2.1820 -0.7727 0.4097
C 2.6672 -1.8698 -0.5016
F 2.2038 -3.0701 -0.1255
F 2.2871 -1.6800 -1.7689
F 4.0048 -1.9451 -0.4972
H -1.5427 1.3932 2.1378
H -2.9931 1.6974 1.1735
H -1.5003 2.5676 0.8214
H -1.9014 -0.4449 0.5006
H -1.7807 0.0138 -1.9433
H -1.6430 1.7422 -1.6170
H -3.1331 0.8900 -1.2146
H 0.5338 1.2604 -0.2621
H 0.1641 -1.5683 0.8305
H 2.6100 0.1603 0.0472
H 2.6059 -0.9833 1.3923

**C#CCC(=O)/C=C\CNC(C)=O, C9H11NO2**

Rotational constants (GHz): 1.762, 0.426, 0.416

23
C9H11NO2
C -2.0072 -0.4531 3.9018
C -1.1798 -1.1013 3.3134
C -0.1739 -1.8555 2.5728
C 0.1135 -1.2531 1.2006
O 1.2608 -1.0074 0.8775
C -1.0520 -1.0325 0.3224
C -0.9683 -0.8087 -0.9978
C 0.3079 -0.7222 -1.7950
N 1.0322 0.5093 -1.5615
C 0.6253 1.6618 -2.1536
C 1.3861 2.9021 -1.7580
O -0.2765 1.6873 -2.9755
H -2.7323 0.1139 4.4307
H 0.7649 -1.8931 3.1206
H -0.5248 -2.8798 2.4243
H -2.0238 -1.0848 0.7946
H -1.8911 -0.6694 -1.5465
H 0.0717 -0.7679 -2.8542
H 0.9676 -1.5472 -1.5368
H 1.6082 0.5397 -0.7387
H 1.9270 3.2661 -2.6289
H 2.0910 2.7275 -0.9484
H 0.6734 3.6682 -1.4638

**C1CC[C@H]2COCOCC[C@H]2C1, C10H18O2**

Rotational constants (GHz): 1.859, 0.646, 0.542

30
C10H18O2
C -1.7659 -1.9404 1.0343
C -1.1686 -1.3235 2.3078
C -0.1309 -0.2438 1.9674
C -0.5000 0.4528 0.6618
C 0.2703 1.7426 0.4927
O -0.0686 2.3161 -0.7668
C 1.0441 2.6995 -1.5174
O 1.9593 1.6618 -1.6970
C 1.3906 0.4763 -2.2440
C 1.0248 -0.5819 -1.2058
C -0.3539 -0.5202 -0.5336
C -0.7265 -1.9455 -0.0771
H -2.1220 -2.9507 1.2359
H -2.6349 -1.3644 0.7084
H -1.9646 -0.8902 2.9153
H -0.7016 -2.1028 2.9119
H -0.0587 0.4802 2.7812
H 0.8624 -0.6894 1.8632
H -1.5582 0.7265 0.7210
H 1.3445 1.5540 0.5410
H 0.0075 2.4472 1.2859
H 1.6092 3.4976 -1.0302
H 0.6387 3.0424 -2.4721
H 2.1621 0.0673 -2.8957
H 0.5204 0.7270 -2.8585
H 1.8209 -0.6218 -0.4562
H 1.0676 -1.5402 -1.7327
H -1.0736 -0.2065 -1.2940
H 0.1744 -2.4478 0.2914
H -1.0688 -2.5223 -0.9380

**C1CC[C@H]2COCOCC[C@@H]2C1, C10H18O2**

Rotational constants (GHz): 1.772, 0.677, 0.539

30
C10H18O2
C 2.0287 -0.6547 1.8216
C 1.6432 0.7557 2.2484
C 0.9540 1.4968 1.1100
C -0.2664 0.7297 0.6019
C -1.0220 1.5173 -0.4600
O -0.4057 1.3313 -1.7325
C -1.3043 0.8965 -2.7117
O -2.0361 -0.2285 -2.3301
C -1.2458 -1.3584 -1.9775
C -0.9784 -1.5067 -0.4820
C 0.1548 -0.6657 0.1175
C 0.8251 -1.4124 1.2736
H 2.7933 -0.5953 1.0411
H 2.4703 -1.2001 2.6571
H 0.9576 0.6976 3.0995
H 2.5224 1.3060 2.5864
H 0.6465 2.4920 1.4387
H 1.6524 1.6370 0.2790
H -0.9541 0.5962 1.4479
H -1.0119 2.5835 -0.2209
H -2.0578 1.1829 -0.5079
H -2.0550 1.6583 -2.9340
H -0.6904 0.6918 -3.5918
H -1.8164 -2.2222 -2.3171
H -0.2993 -1.3354 -2.5279
H -0.7226 -2.5601 -0.3328
H -1.9146 -1.3427 0.0594
H 0.9097 -0.5201 -0.6624
H 0.0910 -1.5662 2.0724
H 1.1321 -2.4042 0.9341